**Bond dissociation enthalpy by substituent, computed (isolated molecules, 298.15 K, ±0.5 kcal/mol)**

{"substituent": "dimethylamino", "molecule": "CC(C)CC(O)CN(C)C", "product": "CC(C)C[CH]O + [CH2]N(C)C", "bond_dissociation_enthalpy_kcal_per_mol": 80.8}
{"substituent": "acetamido", "molecule": "CC(=O)NCC(O)CC(C)C", "product": "[CH2]NC(C)=O + CC(C)C[CH]O", "bond_dissociation_enthalpy_kcal_per_mol": 81.9}
{"substituent": "ethynyl", "molecule": "C#CCC(O)CC(C)C", "product": "C#C[CH2] + CC(C)C[CH]O", "bond_dissociation_enthalpy_kcal_per_mol": 77.0}
{"substituent": "vinyl", "molecule": "C=CCC(O)CC(C)C", "product": "[CH2]C=C + CC(C)C[CH]O", "bond_dissociation_enthalpy_kcal_per_mol": 72.0}
{"substituent": "acetyl", "molecule": "CC(=O)CC(O)CC(C)C", "product": "[CH2]C(C)=O + CC(C)C[CH]O", "bond_dissociation_enthalpy_kcal_per_mol": 83.6}
{"substituent": "chloro", "molecule": "CC(C)CC(O)CCl", "product": "CC(C)C[CH]O + [CH2]Cl", "bond_dissociation_enthalpy_kcal_per_mol": 86.9}
{"substituent": "methylsulfonyl", "molecule": "CC(C)CC(O)CS(C)(=O)=O", "product": "CC(C)C[CH]O + [CH2]S(C)(=O)=O", "bond_dissociation_enthalpy_kcal_per_mol": 91.9}
{"substituent": "phenyl", "molecule": "CC(C)CC(O)Cc1ccccc1", "product": "CC(C)C[CH]O + [CH2]c1ccccc1", "bond_dissociation_enthalpy_kcal_per_mol": 76.0}

{"substituent": "ethyl", "molecule": "C=CCNC(=O)NCCC", "product": "[CH2]C=C + CCCNC([NH])=O", "bond_dissociation_enthalpy_kcal_per_mol": 75.4}
{"substituent": "nitro", "molecule": "C=CCNC(=O)NC[N+](=O)[O-]", "product": "[CH2]C=C + [NH]C(=O)NC[N+](=O)[O-]", "bond_dissociation_enthalpy_kcal_per_mol": 79.0}
{"substituent": "H", "molecule": "C=CCNC(=O)NC", "product": "[CH2]C=C + CNC([NH])=O", "bond_dissociation_enthalpy_kcal_per_mol": 75.4}
{"substituent": "isopropyl", "molecule": "C=CCNC(=O)NCC(C)C", "product": "[CH2]C=C + CC(C)CNC([NH])=O", "bond_dissociation_enthalpy_kcal_per_mol": 75.0}
{"substituent": "vinyl", "molecule": "C=CCNC(=O)NCC=C", "product": "[CH2]C=C + C=CCNC([NH])=O", "bond_dissociation_enthalpy_kcal_per_mol": 75.7}
{"substituent": "phenyl", "molecule": "C=CCNC(=O)NCc1ccccc1", "product": "[CH2]C=C + [NH]C(=O)NCc1ccccc1", "bond_dissociation_enthalpy_kcal_per_mol": 76.0}
{"substituent": "mercapto", "molecule": "C=CCNC(=O)NCS", "product": "[CH2]C=C + [NH]C(=O)NCS", "bond_dissociation_enthalpy_kcal_per_mol": 76.9}
{"substituent": "tert-butyl", "molecule": "C=CCNC(=O)NCC(C)(C)C", "product": "[CH2]C=C + CC(C)(C)CNC([NH])=O", "bond_dissociation_enthalpy_kcal_per_mol": 75.2}

{"substituent": "isopropyl", "molecule": "CC(=O)NCC(=O)N(C)CC(C)C", "product": "CC(=O)NC[C]=O + C[N]CC(C)C", "bond_dissociation_enthalpy_kcal_per_mol": 94.4}
{"substituent": "hydroxy", "molecule": "CC(=O)NCC(=O)N(C)CO", "product": "CC(=O)NC[C]=O + C[N]CO", "bond_dissociation_enthalpy_kcal_per_mol": 96.2}
{"substituent": "H", "molecule": "CC(=O)NCC(=O)N(C)C", "product": "CC(=O)NC[C]=O + C[N]C", "bond_dissociation_enthalpy_kcal_per_mol": 94.1}
{"substituent": "acetamido", "molecule": "CC(=O)NCC(=O)N(C)CNC(C)=O", "product": "CC(=O)NC[C]=O + C[N]CNC(C)=O", "bond_dissociation_enthalpy_kcal_per_mol": 97.0}
{"substituent": "mercapto", "molecule": "CC(=O)NCC(=O)N(C)CS", "product": "CC(=O)NC[C]=O + C[N]CS", "bond_dissociation_enthalpy_kcal_per_mol": 94.9}
{"substituent": "phenyl", "molecule": "CC(=O)NCC(=O)N(C)Cc1ccccc1", "product": "CC(=O)NC[C]=O + C[N]Cc1ccccc1", "bond_dissociation_enthalpy_kcal_per_mol": 95.3}
{"substituent": "methoxy", "molecule": "COCN(C)C(=O)CNC(C)=O", "product": "C[N]COC + CC(=O)NC[C]=O", "bond_dissociation_enthalpy_kcal_per_mol": 95.2}
{"substituent": "acetoxy", "molecule": "CC(=O)NCC(=O)N(C)COC(C)=O", "product": "CC(=O)NC[C]=O + C[N]COC(C)=O", "bond_dissociation_enthalpy_kcal_per_mol": 94.5}